Calculated conformers (gas phase, atoms numbered as in the SMILES, hydrogens last, from a machine-learned potential, ±0.1 kcal/mol):

**C/C=C/[C@@H]1C[C@H]1N**

| conformer | shape | relative energy (kcal/mol) |
| --- | --- | --- |
| 1 | C2-C3-C4-C5 -20°; C5-C6-N7-H17 -84° | 0.00 |
| 2 | C2-C3-C4-C5 95°; C5-C6-N7-H17 -86° | 0.51 |
| 3 | C2-C3-C4-C5 -12°; C5-C6-N7-H17 145° | 1.66 |
| 4 | C2-C3-C4-C5 -21°; C5-C6-N7-H17 46° | 1.99 |
| 5 | C2-C3-C4-C5 98°; C5-C6-N7-H17 51° | 2.38 |

**C/C=C\[C@@H]1C[C@@H]1N**

| conformer | shape | relative energy (kcal/mol) |
| --- | --- | --- |
| 1 | C2-C3-C4-C5 -144°; C5-C6-N7-H17 87° | 0.00 |
| 2 | C2-C3-C4-C5 -59°; C5-C6-N7-H17 -148° | 2.63 |
| 3 | C2-C3-C4-C5 -54°; C5-C6-N7-H17 -44° | 2.69 |

**CC(C)c1nc(Cl)cnc1N(N)C=O**

| conformer | shape | relative energy (kcal/mol) |
| --- | --- | --- |
| 1 | C1-C2-C4-N5 61°; N9-C10-N11-N12 35°; C10-N11-N12-H23 -43°; C10-N11-C13-O14 -13° | 0.00 |
| 2 | C1-C2-C4-N5 73°; N9-C10-N11-N12 -128°; C10-N11-N12-H23 107°; C10-N11-C13-O14 -168° | 0.89 |
| 3 | C1-C2-C4-N5 56°; N9-C10-N11-N12 -44°; C10-N11-N12-H23 -178°; C10-N11-C13-O14 -174°; hydrogen bond N12-H···O14 2.19 Å | 2.62 |
| 4 | C1-C2-C4-N5 -156°; N9-C10-N11-N12 42°; C10-N11-N12-H23 -43°; C10-N11-C13-O14 -14° | 4.01 |

**COC(CC=O)(CC(C)=O)OC**

| conformer | shape | relative energy (kcal/mol) |
| --- | --- | --- |
| 1 | C1-O2-C3-C4 -55°; O2-C3-C4-C5 -54°; C3-C4-C5-O6 111°; O2-C3-C7-C8 176°; C3-C7-C8-C9 89° | 0.00 |
| 2 | C1-O2-C3-C4 -176°; O2-C3-C4-C5 72°; C3-C4-C5-O6 -8°; O2-C3-C7-C8 -178°; C3-C7-C8-C9 -109° | 0.12 |
| 3 | C1-O2-C3-C4 56°; O2-C3-C4-C5 -90°; C3-C4-C5-O6 116°; O2-C3-C7-C8 -70°; C3-C7-C8-C9 92° | 0.53 |
| 4 | C1-O2-C3-C4 -180°; O2-C3-C4-C5 75°; C3-C4-C5-O6 16°; O2-C3-C7-C8 -160°; C3-C7-C8-C9 167° | 0.62 |
| 5 | C1-O2-C3-C4 -56°; O2-C3-C4-C5 -176°; C3-C4-C5-O6 170°; O2-C3-C7-C8 63°; C3-C7-C8-C9 -100° | 0.91 |

**COc1ccc(COC(=N)C[S@@](C)=O)cc1**

| conformer | shape | relative energy (kcal/mol) |
| --- | --- | --- |
| 1 | C1-O2-C3-C4 1°; C5-C6-C7-O8 76°; C6-C7-O8-C9 82°; C7-O8-C9-N10 7°; O8-C9-C11-S12 118° | 0.00 |
| 2 | C1-O2-C3-C4 -1°; C5-C6-C7-O8 98°; C6-C7-O8-C9 178°; C7-O8-C9-N10 0°; O8-C9-C11-S12 117° | 1.50 |
| 3 | C1-O2-C3-C4 179°; C5-C6-C7-O8 65°; C6-C7-O8-C9 -174°; C7-O8-C9-N10 -3°; O8-C9-C11-S12 126°; hydrogen bond N10-H···O14 2.27 Å | 1.67 |
| 4 | C1-O2-C3-C4 0°; C5-C6-C7-O8 108°; C6-C7-O8-C9 179°; C7-O8-C9-N10 2°; O8-C9-C11-S12 -132°; hydrogen bond N10-H···O14 2.27 Å | 2.58 |

**O=C(NC1CCCCCC1)[C@@H]1CCCOC1**

| conformer | shape | relative energy (kcal/mol) |
| --- | --- | --- |
| 1 | O1-C2-N3-C4 3°; C2-N3-C4-C5 -159°; O1-C2-C11-C12 -75°; C2 on C11 axial; hydrogen bond N3-H···O15 2.05 Å | 0.00 |
| 2 | O1-C2-N3-C4 0°; C2-N3-C4-C5 74°; O1-C2-C11-C12 54°; C2 on C11 equatorial | 1.77 |
| 3 | O1-C2-N3-C4 -5°; C2-N3-C4-C5 161°; O1-C2-C11-C12 62°; C2 on C11 equatorial | 1.98 |
| 4 | O1-C2-N3-C4 0°; C2-N3-C4-C5 -82°; O1-C2-C11-C12 -4°; C2 on C11 axial | 3.98 |
| 5 | O1-C2-N3-C4 7°; C2-N3-C4-C5 68°; O1-C2-C11-C12 -1°; C2 on C11 axial | 4.94 |